Conformers (computed, isolated molecules, atoms numbered as in the SMILES, hydrogens last, ±0.4 kJ/mol)

**CP(C)/C=C/COO**

conformer,shape,relative energy (kJ/mol)
1,C1-P2-C4-C5 135°; C4-C5-C6-O7 120°; C5-C6-O7-O8 -72°; C6-O7-O8-H19 96°,0.00
2,C1-P2-C4-C5 130°; C4-C5-C6-O7 123°; C5-C6-O7-O8 172°; C6-O7-O8-H19 118°,3.36
3,C1-P2-C4-C5 135°; C4-C5-C6-O7 122°; C5-C6-O7-O8 72°; C6-O7-O8-H19 -119°,3.53
4,C1-P2-C4-C5 131°; C4-C5-C6-O7 121°; C5-C6-O7-O8 177°; C6-O7-O8-H19 -118°,3.89

**C[S@@](=O)/C=C/COO**

conformer,shape,relative energy (kJ/mol)
1,C1-S2-C4-C5 -118°; C4-C5-C6-O7 1°; C5-C6-O7-O8 -176°; C6-O7-O8-H16 -117°,0.00
2,C1-S2-C4-C5 -119°; C4-C5-C6-O7 15°; C5-C6-O7-O8 78°; C6-O7-O8-H16 -90°,1.48
3,C1-S2-C4-C5 -117°; C4-C5-C6-O7 -123°; C5-C6-O7-O8 67°; C6-O7-O8-H16 126°,2.37
4,C1-S2-C4-C5 -120°; C4-C5-C6-O7 -119°; C5-C6-O7-O8 -72°; C6-O7-O8-H16 115°,2.84
5,C1-S2-C4-C5 -117°; C4-C5-C6-O7 -119°; C5-C6-O7-O8 -178°; C6-O7-O8-H16 116°,4.21

**C[S@@](=O)/C=C\COO**

conformer,shape,relative energy (kJ/mol)
1,C1-S2-C4-C5 170°; C4-C5-C6-O7 20°; C5-C6-O7-O8 76°; C6-O7-O8-H16 -112°; hydrogen bond O8-H···O3 1.77 Å,0.00
2,C1-S2-C4-C5 -97°; C4-C5-C6-O7 54°; C5-C6-O7-O8 -144°; C6-O7-O8-H16 79°; hydrogen bond O8-H···O3 1.85 Å,6.20
3,C1-S2-C4-C5 -117°; C4-C5-C6-O7 92°; C5-C6-O7-O8 -61°; C6-O7-O8-H16 -49°; hydrogen bond O8-H···O3 1.90 Å,9.72
4,C1-S2-C4-C5 84°; C4-C5-C6-O7 6°; C5-C6-O7-O8 82°; C6-O7-O8-H16 -111°,14.10
5,C1-S2-C4-C5 108°; C4-C5-C6-O7 -112°; C5-C6-O7-O8 70°; C6-O7-O8-H16 -115°,17.69